Calculated reaction enthalpies from bond strengths (gas phase, 298.15 K, bond dissociation enthalpies in kJ/mol, machine-learned potential, ±2 kJ/mol)

Fc1nc(C2CC2)c[nH]1 + ammonia (N) → Nc1c[nH]c(F)n1 + cyclopropane (C1CC1): ΔH 35.1 kJ/mol
  broken: C-C in Fc1nc(C2CC2)c[nH]1 497.5, N-H in ammonia (N) 448.6
  formed: C-N in Nc1c[nH]c(F)n1 456.3, C-H in cyclopropane (C1CC1) 454.7